Computed deprotonation enthalpies of CC(C)COc1cccc(C(N)=O)c1 (gas phase, 298.15 K, ±0.6 kcal/mol)

ion formed: atom; deprotonation enthalpy (kcal/mol)
CC(C)COc1cccc(C([NH-])=O)c1: N; 353.8